Conformers (computed, isolated molecules, atoms numbered as in the SMILES, hydrogens last, machine-learned potential, ±0.4 kJ/mol):

ClCCC[C@H]1CO1

conformer: shape | relative energy (kJ/mol)
1: Cl1-C2-C3-C4 64°; C2-C3-C4-C5 176°; C3-C4-C5-C6 -141° | 0.0
2: Cl1-C2-C3-C4 -61°; C2-C3-C4-C5 -58°; C3-C4-C5-C6 -132° | 0.6
3: Cl1-C2-C3-C4 67°; C2-C3-C4-C5 69°; C3-C4-C5-C6 -146° | 1.1
4: Cl1-C2-C3-C4 179°; C2-C3-C4-C5 62°; C3-C4-C5-C6 -150° | 1.1
5: Cl1-C2-C3-C4 -63°; C2-C3-C4-C5 -61°; C3-C4-C5-C6 98° | 1.7

Clc1ccc(CC[C@H](Cl)C2CC2)cc1

1: C4-C5-C6-C7 -75°; C5-C6-C7-C8 -57°; C6-C7-C8-Cl9 -62°; C7-C8-C10-C11 -89° | 0.0
2: C4-C5-C6-C7 -77°; C5-C6-C7-C8 -59°; C6-C7-C8-Cl9 -62°; C7-C8-C10-C11 155° | 5.1
3: C4-C5-C6-C7 -86°; C5-C6-C7-C8 -176°; C6-C7-C8-Cl9 -62°; C7-C8-C10-C11 -156° | 5.1
4: C4-C5-C6-C7 -127°; C5-C6-C7-C8 64°; C6-C7-C8-Cl9 -173°; C7-C8-C10-C11 -167° | 6.4
5: C4-C5-C6-C7 90°; C5-C6-C7-C8 178°; C6-C7-C8-Cl9 -175°; C7-C8-C10-C11 -93° | 8.0

F[C@H](Cl)CCC1CC1

1: F1-C2-C4-C5 -175°; C2-C4-C5-C6 61°; C4-C5-C6-C7 -91° | 0.0
2: F1-C2-C4-C5 -62°; C2-C4-C5-C6 180°; C4-C5-C6-C7 154° | 2.1
3: F1-C2-C4-C5 -176°; C2-C4-C5-C6 176°; C4-C5-C6-C7 -155° | 2.1
4: F1-C2-C4-C5 -178°; C2-C4-C5-C6 57°; C4-C5-C6-C7 75° | 2.2
5: F1-C2-C4-C5 -59°; C2-C4-C5-C6 -62°; C4-C5-C6-C7 -77° | 2.8

F[C@H](Cl)CC[SiH3]

1: F1-C2-C4-C5 -175°; C2-C4-C5-Si6 177° | 0.0
2: F1-C2-C4-C5 -62°; C2-C4-C5-Si6 179° | 0.0
3: F1-C2-C4-C5 -178°; C2-C4-C5-Si6 64° | 3.2
4: F1-C2-C4-C5 -59°; C2-C4-C5-Si6 -70° | 3.8
5: F1-C2-C4-C5 56°; C2-C4-C5-Si6 78° | 7.6

FC(F)(F)[C@H](Cl)CCBr

1: F1-C2-C5-Cl6 -176°; C2-C5-C7-C8 -176°; C5-C7-C8-Br9 63° | 0.0
2: F1-C2-C5-Cl6 64°; C2-C5-C7-C8 -175°; C5-C7-C8-Br9 176° | 6.2
3: F1-C2-C5-Cl6 -55°; C2-C5-C7-C8 -68°; C5-C7-C8-Br9 -60° | 7.6
4: F1-C2-C5-Cl6 58°; C2-C5-C7-C8 63°; C5-C7-C8-Br9 175° | 9.0
5: F1-C2-C5-Cl6 70°; C2-C5-C7-C8 -64°; C5-C7-C8-Br9 -169° | 12.1

FC(F)(F)[C@H](Cl)CCOc1ccccc1

1: F1-C2-C5-Cl6 65°; C2-C5-C7-C8 -173°; C5-C7-C8-O9 60°; C7-C8-O9-C10 180°; C8-O9-C10-C11 0° | 0.0
2: F1-C2-C5-Cl6 -177°; C2-C5-C7-C8 -175°; C5-C7-C8-O9 56°; C7-C8-O9-C10 78°; C8-O9-C10-C11 -177° | 5.1
3: F1-C2-C5-Cl6 69°; C2-C5-C7-C8 -67°; C5-C7-C8-O9 -56°; C7-C8-O9-C10 179°; C8-O9-C10-C11 1° | 7.5
4: F1-C2-C5-Cl6 -57°; C2-C5-C7-C8 -175°; C5-C7-C8-O9 173°; C7-C8-O9-C10 180°; C8-O9-C10-C11 -1° | 7.5
5: F1-C2-C5-Cl6 -175°; C2-C5-C7-C8 -173°; C5-C7-C8-O9 60°; C7-C8-O9-C10 -173°; C8-O9-C10-C11 56° | 8.2